**Calculated geometry (isolated molecules, Å, at the energy minimum)**

**C[Si](C)(C)N1CC[C@H]2NCC[C@H]21, C9H20N2Si**

Rotational constants (GHz): 1.408, 0.570, 0.493

32
C[Si](C)(C)N1CC[C@H]2NCC[C@H]21
H -0.7904 3.0104 0.1710
H -2.0665 -0.7569 -1.4092
H 1.3723 0.7095 2.0210
H 3.2097 1.5892 -0.1648
H 1.8880 0.0268 -2.5826
H 0.2315 -3.0588 0.7079
H 0.1728 0.2681 -2.9254
H 1.3178 1.5691 -3.2245
H -2.3723 -2.9445 -0.3447
H -0.3392 3.4974 -1.4617
C -2.4123 -2.0678 0.3173
H 0.1505 -1.5593 -1.0899
H 1.7628 -1.6843 1.8819
C 2.3588 2.2701 -0.1998
H -1.4965 2.1887 -1.2194
H -0.3814 0.4616 2.0872
C -0.1772 -2.0925 1.0209
N -1.5593 -2.2040 1.4949
Si 0.8263 1.4000 -0.8123
H 2.6146 3.0986 -0.8626
H 0.4305 -1.6144 3.0567
C 0.5570 0.0816 1.6634
C 0.7241 -1.3894 2.0324
C -1.7791 -0.8664 -0.3642
C -0.5799 2.6374 -0.8333
H -3.4488 -1.9047 0.6080
N 0.5332 0.0428 0.2052
H -2.0583 0.0409 0.1723
H -1.7145 -3.0737 1.9852
C -0.2651 -1.1128 -0.1856
C 1.0740 0.7514 -2.5442
H 2.2168 2.6858 0.7988

**C=CCO/C=C\CN, C6H11NO**

Rotational constants (GHz): 6.630, 0.779, 0.744

19
C=CCO/C=C\CN
H -0.7342 -0.8644 0.8932
C 0.1563 -2.1708 -1.4200
C -0.3032 0.0455 0.4924
H -0.3015 -3.7655 -0.1236
H -0.0329 -1.7005 -2.3775
H -0.4773 3.6797 1.9429
H 0.9596 2.9442 1.8484
H -1.1745 -3.7714 -1.7516
H 0.5583 2.3433 -0.4440
C 1.1439 -1.4824 -0.5344
C -0.4755 -3.2927 -1.0818
N 0.2667 3.4384 1.3005
H 2.1233 -1.4388 -1.0066
C -0.2487 2.5455 0.2568
H -1.0162 3.0947 -0.2896
H -1.6687 1.2810 1.4182
C -0.8088 1.2495 0.7615
O 0.7930 -0.1206 -0.3010
H 1.2404 -2.0148 0.4160

**NNc1sc(F)nc1F, C3H3F2N3S**

Rotational constants (GHz): 2.308, 1.116, 0.792

12
NNc1sc(F)nc1F
F -0.7784 -1.1728 1.8086
C 0.1618 0.2694 0.1911
C -2.0387 1.0312 -0.4046
H 1.4392 -1.5993 -0.7992
C -0.8988 -0.2672 0.8490
S -0.4619 1.4398 -0.9477
F -3.0824 1.6089 -0.9597
N -2.1521 0.1567 0.5273
N 1.5330 0.0574 0.3486
H 2.4063 -0.4083 -1.3727
N 2.1246 -0.8991 -0.5357
H 1.7474 -0.2168 1.2951

**CC(=O)C[C@H](F)Cc1ccc(C)cc1, C12H15FO**

Rotational constants (GHz): 1.007, 0.460, 0.370

29
CC(=O)C[C@H](F)Cc1ccc(C)cc1
O 1.4308 -3.0299 -0.4695
C -1.8516 0.5754 -0.9531
H 2.6007 0.6459 -1.6258
H -2.7631 0.0467 -1.2027
H 0.0596 -3.0837 2.3735
H 1.7629 -0.8930 -1.7997
C 1.6239 -1.2381 1.0946
H -0.5827 -1.0035 -1.6611
C 0.4955 1.9195 -0.3587
C 0.5711 0.6430 -0.9171
H 1.4077 2.4498 -0.1209
H -3.5918 2.1969 0.9270
H -0.4004 -4.0542 0.9448
H -1.0122 -2.3978 1.1633
H 2.1781 -1.5096 1.9970
H -4.0215 2.1454 -0.7783
H -0.7718 3.5018 0.3313
H 3.3980 -1.1697 -0.1232
C -0.1565 -3.0601 1.3058
C 1.8948 -0.0327 -1.1453
H -3.2000 3.5594 -0.1147
C 1.0104 -2.5014 0.5378
C -0.6202 -0.0175 -1.2137
H 0.8297 -0.5588 1.4102
C 2.5543 -0.5308 0.1335
C -3.2587 2.4733 -0.0743
C -0.7360 2.5091 -0.0991
F 3.0783 0.5685 0.8246
C -1.9292 1.8460 -0.3865

**CC(=O)Nc1nccc(C(C)=O)n1, C8H9N3O2**

Rotational constants (GHz): 1.356, 0.547, 0.392

22
CC(=O)Nc1nccc(C(C)=O)n1
C 0.6838 2.5824 0.0327
C -0.2433 -1.4235 0.3605
H 0.9999 3.6040 0.2128
H -1.5933 -2.7795 -2.3916
C -0.4541 0.0572 -1.3348
O 0.1632 3.4826 -2.1110
C 0.1889 -1.7129 1.7770
H 1.0380 -0.9406 3.5578
N -0.0674 -0.1753 -0.0835
H -0.0899 2.2878 0.7372
N -0.3122 1.3162 -1.8798
H 1.6358 -0.1690 2.0606
O 0.0573 -2.8325 2.2204
C -0.7924 -2.4272 -0.4190
H -0.9216 -3.4237 -0.0295
C 0.7663 -0.5794 2.5717
C 0.1730 2.5191 -1.3756
H 1.5135 1.8933 0.1701
C -1.1563 -2.0625 -1.7092
H -0.6336 1.3862 -2.8332
N -0.9958 -0.8315 -2.1814
H 0.0401 0.2288 2.6479

**FC(F)(F)Oc1ccc(-c2ccncc2)o1, C10H6F3NO2**

Rotational constants (GHz): 1.905, 0.215, 0.200

22
FC(F)(F)Oc1ccc(-c2ccncc2)o1
H -0.0266 -3.2548 -0.8314
H -0.3879 1.9250 1.5137
N 0.7230 4.2047 -0.7048
C 0.1337 -0.0025 -0.3436
C 0.8479 1.9882 -1.6291
C -1.1151 -3.7125 1.8507
O -0.9677 -2.3638 1.8511
F -1.6066 -4.0478 3.0227
C -0.0513 -2.2397 -0.4836
O -0.3759 -0.4658 0.8484
H 1.1127 1.3682 -2.4737
C -0.4697 -1.7933 0.7231
F -1.9470 -4.1236 0.8998
C 0.3307 1.4299 -0.4585
H -0.0102 4.3502 1.2082
H 0.7358 -0.9995 -2.1811
F 0.0418 -4.3410 1.6717
C 0.3448 -1.0525 -1.1809
H 1.4219 3.8102 -2.5979
C 0.0152 2.2992 0.5846
C 0.2289 3.6604 0.4090
C 1.0216 3.3610 -1.6983